## Enthalpies of isomers of C16H13FO, computed (gas phase, 298.15 K, ±1.2 kJ/mol)

{"isomer": "Fc1ccc(-c2cccc(/C=C/[C@@H]3CO3)c2)cc1", "relative_enthalpy_kj_per_mol": 0.0}
{"isomer": "Fc1ccc(-c2cccc(/C=C\\[C@@H]3CO3)c2)cc1", "relative_enthalpy_kj_per_mol": 5.4}